## Acidities (calculated, gas phase, 298.15 K, ±0.5 kcal/mol)

### CNCc1ncns1

ion formed: atom; deprotonation enthalpy (kcal/mol)
C[N-]Cc1ncns1: N; 373.6

### CNCc1ncsn1

C[N-]Cc1ncsn1: N; 384.9

### CNCc1nnc(S)[nH]1

CNCc1nnc([S-])[nH]1: S; 330.1
CNCc1nnc(S)[n-]1: N; 331.3
C[N-]Cc1nnc(S)[nH]1: N; 370.0

### CNCc1nnc[nH]1

CNCc1nnc[n-]1: N; 337.5
C[N-]Cc1nnc[nH]1: N; 371.9